Calculated positions (Å), displacements from the relaxed shape (Å), forces (eV/Å, ±0.009) and work on the way back, half of force times distance (eV), distorted molecules. Atoms in the order of the SMILES, hydrogens last

**CC(C)(C)C/C(=N/O)[Si](C)(C)C**

atom x y z dx dy dz Fx Fy Fz work
C1 -2.14 0.62 2.59 -0.10 -0.03 0.01 6.64 1.93 1.70 0.35
C2 -1.01 0.99 1.53 -0.02 0.01 0.01 -0.37 -3.03 -0.74 0.02
C3 -0.93 2.44 1.29 0.04 -0.04 0.02 -2.11 1.81 -1.25 0.09
C4 0.33 0.49 2.01 -0.05 -0.05 -0.02 0.61 5.41 0.44 0.15
C5 -1.34 0.16 0.17 0.03 -0.05 -0.06 -2.38 4.42 1.08 0.18
C6 -0.34 0.25 -0.91 0.02 -0.03 -0.01 -0.21 -0.75 0.92 0.00
N7 -0.50 1.30 -1.59 -0.04 -0.04 0.03 0.64 1.05 -1.83 0.06
O8 0.47 1.31 -2.65 -0.05 -0.05 -0.01 -0.51 2.99 -1.28 0.06
Si9 0.91 -1.13 -1.25 0.04 -0.01 0.04 -0.17 0.42 -2.08 0.05
C10 0.62 -1.66 -3.08 0.04 0.07 -0.05 -4.02 -5.75 4.68 0.40
C11 0.52 -2.52 -0.16 0.00 0.03 -0.03 1.01 -2.74 2.26 0.07
C12 2.67 -0.57 -1.03 0.04 -0.03 0.03 -0.57 0.25 0.06 0.01
H13 -1.78 1.24 3.52 0.05 0.05 0.02 -1.06 -1.24 -1.37 0.07
H14 -3.02 0.93 2.28 0.02 -0.01 0.05 -4.44 1.36 -1.38 0.09
H15 -2.07 -0.40 2.81 -0.01 0.02 0.01 -0.16 -1.51 0.39 0.01
H16 -0.25 2.74 0.48 -0.01 -0.01 -0.04 0.14 -0.22 0.61 0.01
H17 -1.94 2.80 0.90 0.01 -0.02 -0.02 0.99 -0.35 0.45 0.00
H18 -0.79 3.00 2.21 -0.05 -0.01 0.02 0.44 -0.01 -0.04 0.01
H19 0.59 1.02 2.95 -0.04 -0.05 0.00 -0.28 -0.22 -0.03 -0.01
H20 0.47 -0.46 2.19 0.06 0.07 -0.05 0.09 -4.83 0.68 0.18
H21 1.15 0.83 1.38 -0.02 0.07 0.08 -0.13 -0.05 -0.51 0.02
H22 -1.59 -0.78 0.46 -0.05 0.05 -0.03 -0.28 -3.13 0.82 0.08
H23 -2.38 0.61 -0.15 -0.06 -0.01 -0.02 1.92 -0.64 0.06 0.06
H24 0.31 2.22 -3.13 0.01 0.05 -0.02 0.37 -2.75 1.56 0.08
H25 -0.56 -2.00 -3.23 -0.09 0.00 -0.06 2.81 1.18 0.33 0.14
H26 1.14 -2.64 -3.21 -0.04 -0.02 0.00 -0.10 0.56 0.02 0.00
H27 0.91 -1.03 -3.75 0.07 -0.06 0.01 1.55 3.97 -4.11 0.09
H28 -0.51 -2.93 -0.21 -0.02 -0.01 0.03 0.75 0.25 -0.23 0.01
H29 1.29 -3.42 -0.37 0.09 -0.05 -0.01 -1.73 1.85 0.29 0.13
H30 0.68 -2.30 0.97 0.01 -0.01 0.05 -0.16 -0.16 -1.74 0.04
H31 2.81 0.33 -1.61 -0.01 -0.02 0.05 0.05 0.29 -0.13 0.01
H32 2.79 -0.33 0.02 -0.05 -0.02 0.04 0.49 -0.20 -0.03 0.01
H33 3.36 -1.31 -1.42 0.04 0.02 -0.04 0.18 -0.16 0.35 0.01

Sum of the work: 2.47 eV. Energy above the relaxed shape: 2.46 eV

**O=C(/C=C(\O)B(O)O)COC(F)(F)F**

atom x y z dx dy dz Fx Fy Fz work
O1 1.89 1.52 0.81 0.11 0.21 0.06 -3.64 -6.32 -2.01 0.92
C2 1.21 0.26 0.45 0.00 0.00 0.00 2.23 5.05 1.07 0.00
C3 0.07 0.20 -0.43 0.00 0.00 0.00 1.22 0.21 0.92 0.00
C4 -0.45 1.34 -0.96 0.00 0.00 0.00 0.02 0.96 -0.10 0.00
O5 0.06 2.56 -0.70 0.00 0.00 0.00 -0.58 -0.56 -0.38 0.00
B6 -1.69 1.39 -1.93 0.00 0.00 0.00 -0.13 0.08 -0.11 0.00
O7 -2.29 0.22 -2.28 0.00 0.00 0.00 0.06 0.01 0.05 0.00
O8 -2.13 2.58 -2.40 0.00 0.00 0.00 0.04 -0.08 0.03 0.00
C9 1.82 -1.02 1.00 0.00 0.00 0.00 0.17 0.68 0.08 0.00
O10 0.98 -2.17 0.87 0.00 0.00 0.00 0.00 0.16 -0.12 0.00
C11 0.21 -2.42 1.94 0.00 0.00 0.00 -0.06 0.00 0.14 0.00
F12 -0.58 -3.43 1.65 0.00 0.00 0.00 0.02 0.02 -0.02 0.00
F13 -0.55 -1.37 2.27 0.00 0.00 0.00 0.00 -0.02 -0.01 0.00
F14 0.92 -2.73 3.02 0.00 0.00 0.00 0.00 0.00 -0.04 0.00
H15 -0.39 -0.74 -0.67 0.00 0.00 0.00 0.06 -0.08 0.06 0.00
H16 0.83 2.43 -0.10 0.00 0.00 0.00 0.59 -0.10 0.46 0.00
H17 -3.03 0.36 -2.87 0.00 0.00 0.00 -0.02 -0.01 -0.02 0.00
H18 -1.60 3.31 -2.07 0.00 0.00 0.00 0.00 0.02 0.00 0.00
H19 2.72 -1.23 0.42 0.00 0.00 0.00 0.01 0.00 0.01 0.00
H20 2.11 -0.85 2.04 0.00 0.00 0.00 0.02 -0.02 -0.01 0.00

Sum of the work: 0.92 eV. Energy above the relaxed shape: 1.23 eV